Isomers, calculated (isolated molecules, 298.15 K)

C11H16F3N2P (±1.1 kJ/mol):

| isomer | relative enthalpy (kJ/mol) |
| --- | --- |
| CP(C)[C@@H]1CC[C@H](C(F)(F)F)c2[nH]cnc2C1 | 0.0 |
| CP(C)[C@@H]1CC[C@@H](C(F)(F)F)c2[nH]cnc2C1 | 0.8 |

C8H9NO3 (±2 kJ/mol):

| isomer | relative enthalpy (kJ/mol) |
| --- | --- |
| Cc1ccnc(CO)c1C(=O)O | 33.1 |
| NC(=O)c1ccccc1C(O)O | 0.0 |
| COC(=O)c1cc(C2CC2)on1 | 285.9 |
| COc1ccc([N+](=O)[O-])cc1C | 351.1 |
| CC(=O)Oc1nc(C2CC2)co1 | 177.2 |
| COC(=O)c1cc(C2CC2)no1 | 286.1 |
| Nc1cc(O)cc(CO)c1C=O | 77.0 |
| COC(=O)c1coc(C2CC2)n1 | 174.4 |

C8H12BNO4 (±1 kJ/mol):

| isomer | relative enthalpy (kJ/mol) |
| --- | --- |
| OB(O)[C@@H](O)[C@H](O)Cc1ccncc1 | 10.1 |
| OB(O)[C@@H](O)[C@@H](O)Cc1ccncc1 | 0.0 |

C3H9FOSi (±1.2 kJ/mol):

| isomer | relative enthalpy (kJ/mol) |
| --- | --- |
| CCO[SiH2]CF | 0.0 |
| COC[SiH2]CF | 157.6 |